Isomers (computed, gas phase, 298.15 K)

C11H17F3N2O4 (±0.3 kcal/mol):

isomer	enthalpy above the lowest of these (kcal/mol)
CC(=O)N[C@@H](O)[C@@]1(OC(F)(F)F)C[C@@H]2CC[C@]2(NO)C1	0.0
CC(=O)N[C@@H](O)[C@@]1(OC(F)(F)F)C[C@H]2CC[C@@]2(NO)C1	2.0
CC(=O)N[C@@H](O)[C@]1(OC(F)(F)F)C[C@@H]2CC[C@@]2(NO)C1	21.7

C14H28NO3PS2 (±0.3 kcal/mol):

isomer	enthalpy above the lowest of these (kcal/mol)
CP(C)NS(=O)(=O)[C@@]1(C)CCC[C@@H]1CS[C@@H]1CCCCO1	0.0
CP(C)NS(=O)(=O)[C@@]1(C)CCC[C@H]1CS[C@@H]1CCCCO1	0.4
CP(C)NS(=O)(=O)[C@@]1(C)CCC[C@@H]1CS[C@H]1CCCCO1	1.2
CP(C)NS(=O)(=O)[C@@]1(C)CCC[C@H]1CS[C@H]1CCCCO1	1.6

C11H8F3N3O3 (±0.9 kcal/mol):

isomer	enthalpy above the lowest of these (kcal/mol)
Nc1ncnc2cc(CC(=O)O)cc(OC(F)(F)F)c12	0.0
O=C(O)c1nc([C@@H](OC(F)(F)F)c2ccccc2)n[nH]1	20.2

C14H23FN4O4S (±0.3 kcal/mol):

isomer	enthalpy above the lowest of these (kcal/mol)
COC(=O)[C@@](F)(/N=C/C1(C(=O)O)CSC1)N(CCN)C1(CN)CC1	0.0
COC(=O)[C@@](F)(/N=C\C1(C(=O)O)CSC1)N(CCN)C1(CN)CC1	4.8

C13H26N2O2S (±0.8 kcal/mol):

isomer	enthalpy above the lowest of these (kcal/mol)
CC(C)[C@@]1(CN)CC[C@@H]2CCC[C@H]2[C@@H]1S(N)(=O)=O	0.0
N[C@@]1(CCCC2CCCCC2)CC[C@H]1S(N)(=O)=O	9.7
C[C@@H]1C[C@@]2(C(C)(C)CS(C)(=O)=O)CNC[C@H]2CN1	18.9

C9H16O (±0.2 kcal/mol):

isomer	enthalpy above the lowest of these (kcal/mol)
C[C@@H]1CCC[C@@H]2CCO[C@@H]21	0.0
C[C@@H]1CCC[C@@H]2CCO[C@H]21	0.8
C[C@@H]1CCC[C@H]2CCO[C@H]21	1.2
C[C@@H]1CCC[C@H]2CCO[C@@H]21	2.8

C7H12NOP (±0.5 kcal/mol):

isomer	enthalpy above the lowest of these (kcal/mol)
C=C(/C=C/P(C)C)C(N)=O	0.0
C[C@@H](c1ccno1)P(C)C	19.5
CC(=O)NC#CCP(C)C	19.9

C6H5FN6O3S (±0.3 kcal/mol):

isomer	enthalpy above the lowest of these (kcal/mol)
CS(=O)(=O)/C(=C/n1nnc(F)n1)c1nnco1	0.0
CS(=O)(=O)/C(=C\n1nnc(F)n1)c1nnco1	6.1